Computed tautomeric equilibria (gas phase, 298.15 K, machine-learned potential, ±0.5 kcal/mol)

tautomer A: tautomer B, ΔH (A to B) (kcal/mol), ΔG (A to B) (kcal/mol), B at equilibrium (%)
NC(=O)c1cc(C=O)[nH]n1: N=C(O)C1=CC(=CO)N=N1, 35.9, 36.6, <1
NC(=O)c1cc(C=O)[nH]n1: NC(=O)C1=CC(C=O)N=N1, 33.8, 33.4, <1
NC(=O)c1cc(C=O)[nH]n1: N=C(O)C1C=C(C=O)N=N1, 47.0, 47.0, <1
NC(=O)c1cc(C=O)[nH]n1: NC(=O)C1=CC(=CO)N=N1, 23.3, 23.6, <1
CC(=O)c1cnnnc1: C=C(O)c1cnnnc1, 9.5, 10.0, <1